## Conformers, computed (gas phase, atoms numbered as in the SMILES, hydrogens last, machine-learned potential, ±0.4 kJ/mol)

### c1ccc2c(c1)[C@@H](NCC1CCCCCCC1)[C@@H]1CCCC[C@@H]21

conformer  shape                                                                                                 ΔE (kJ/mol)
1          C5-C7-N8-C9 68°; C7-N8-C9-C10 -178°; N8-C9-C10-C11 -70°; C7 on C18 equatorial; C4 on C23 equatorial   0.0
2          C5-C7-N8-C9 -86°; C7-N8-C9-C10 -176°; N8-C9-C10-C11 -62°; C7 on C18 equatorial; C4 on C23 equatorial  1.4
3          C5-C7-N8-C9 89°; C7-N8-C9-C10 -76°; N8-C9-C10-C11 -68°; C7 on C18 equatorial; C4 on C23 equatorial    4.5
4          C5-C7-N8-C9 -85°; C7-N8-C9-C10 -51°; N8-C9-C10-C11 -58°; C7 on C18 equatorial; C4 on C23 equatorial   6.7
5          C5-C7-N8-C9 -89°; C7-N8-C9-C10 178°; N8-C9-C10-C11 -177°; C7 on C18 equatorial; C4 on C23 equatorial  8.1

### c1ccc2c(c1)[C@@H](NCC1CCCCCCC1)[C@H]1CCCC[C@@H]21

conformer  shape                                                                                            ΔE (kJ/mol)
1          C5-C7-N8-C9 -172°; C7-N8-C9-C10 -178°; N8-C9-C10-C11 62°; C7 on C18 equatorial; C4 on C23 axial  0.0
2          C5-C7-N8-C9 -90°; C7-N8-C9-C10 -85°; N8-C9-C10-C11 171°; C7 on C18 equatorial; C4 on C23 axial   5.4
3          C5-C7-N8-C9 -87°; C7-N8-C9-C10 -170°; N8-C9-C10-C11 172°; C7 on C18 equatorial; C4 on C23 axial  7.3
4          C5-C7-N8-C9 -68°; C7-N8-C9-C10 -176°; N8-C9-C10-C11 -60°; C7 on C18 axial; C4 on C23 equatorial  11.8
5          C5-C7-N8-C9 55°; C7-N8-C9-C10 -152°; N8-C9-C10-C11 172°; C7 on C18 equatorial; C4 on C23 axial   15.4

### c1ccc2c(c1)[C@@H]1CCCC[C@@H]1[C@H]2NCC1CCCCCCC1

conformer  shape                                                                                                      ΔE (kJ/mol)
1          C12-C13-N14-C15 -64°; C13-N14-C15-C16 -171°; N14-C15-C16-C17 63°; C5 on C7 axial; C13 on C12 equatorial    0.0
2          C12-C13-N14-C15 -59°; C13-N14-C15-C16 -63°; N14-C15-C16-C17 -179°; C5 on C7 axial; C13 on C12 equatorial   2.1
3          C12-C13-N14-C15 -83°; C13-N14-C15-C16 179°; N14-C15-C16-C17 -62°; C5 on C7 axial; C13 on C12 equatorial    5.8
4          C12-C13-N14-C15 -76°; C13-N14-C15-C16 -166°; N14-C15-C16-C17 -172°; C5 on C7 equatorial; C13 on C12 axial  9.4
5          C12-C13-N14-C15 44°; C13-N14-C15-C16 82°; N14-C15-C16-C17 61°; C5 on C7 axial; C13 on C12 equatorial       10.8

### c1ccc2c(c1)[C@@H]1CCCC[C@H]1[C@H]2NCC1CCCCCCC1

conformer  shape                                                                                                          ΔE (kJ/mol)
1          C12-C13-N14-C15 -94°; C13-N14-C15-C16 176°; N14-C15-C16-C17 -66°; C5 on C7 equatorial; C13 on C12 equatorial   0.0
2          C12-C13-N14-C15 -179°; C13-N14-C15-C16 176°; N14-C15-C16-C17 170°; C5 on C7 equatorial; C13 on C12 equatorial  0.6
3          C12-C13-N14-C15 -93°; C13-N14-C15-C16 165°; N14-C15-C16-C17 60°; C5 on C7 equatorial; C13 on C12 equatorial    1.8
4          C12-C13-N14-C15 59°; C13-N14-C15-C16 167°; N14-C15-C16-C17 167°; C5 on C7 equatorial; C13 on C12 equatorial    5.5
5          C12-C13-N14-C15 -171°; C13-N14-C15-C16 112°; N14-C15-C16-C17 -65°; C5 on C7 equatorial; C13 on C12 equatorial  7.9

### Nc1nc(NCC[C@@H]2CCC[C@@H]3OCNC[C@H]23)n[nH]1

conformer  shape                                                                                       ΔE (kJ/mol)
1          H20-N1-C2-N3 142°; N3-C4-N5-C6 32°; C4-N5-C6-C7 -178°; N5-C6-C7-C8 175°; C6-C7-C8-C9 -175°  0.0
2          H20-N1-C2-N3 -12°; N3-C4-N5-C6 33°; C4-N5-C6-C7 85°; N5-C6-C7-C8 -67°; C6-C7-C8-C9 -67°     6.2
3          H20-N1-C2-N3 140°; N3-C4-N5-C6 163°; C4-N5-C6-C7 171°; N5-C6-C7-C8 173°; C6-C7-C8-C9 -177°  7.3
4          H20-N1-C2-N3 -16°; N3-C4-N5-C6 -24°; C4-N5-C6-C7 88°; N5-C6-C7-C8 -169°; C6-C7-C8-C9 -168°  7.3
5          H20-N1-C2-N3 15°; N3-C4-N5-C6 36°; C4-N5-C6-C7 61°; N5-C6-C7-C8 54°; C6-C7-C8-C9 -175°      7.4

### Nc1nc(NCC[C@@H]2CCC[C@H]3OCNC[C@@H]23)n[nH]1

conformer  shape                                                                                        ΔE (kJ/mol)
1          H20-N1-C2-N3 -141°; N3-C4-N5-C6 -163°; C4-N5-C6-C7 -165°; N5-C6-C7-C8 62°; C6-C7-C8-C9 180°  0.0
2          H20-N1-C2-N3 14°; N3-C4-N5-C6 164°; C4-N5-C6-C7 -177°; N5-C6-C7-C8 -177°; C6-C7-C8-C9 -70°   5.0
3          H20-N1-C2-N3 -10°; N3-C4-N5-C6 36°; C4-N5-C6-C7 -153°; N5-C6-C7-C8 65°; C6-C7-C8-C9 -170°    5.2
4          H20-N1-C2-N3 -14°; N3-C4-N5-C6 -37°; C4-N5-C6-C7 162°; N5-C6-C7-C8 -63°; C6-C7-C8-C9 -69°    5.8
5          H20-N1-C2-N3 141°; N3-C4-N5-C6 30°; C4-N5-C6-C7 61°; N5-C6-C7-C8 41°; C6-C7-C8-C9 -159°      6.6